Enthalpies of homolysis, calculated (gas phase, 298.15 K, machine-learned potential, ±2 kJ/mol)

NCC1CCCCC1C(N)=O:

| bond | radicals formed | enthalpy of homolysis (kJ/mol) |
| --- | --- | --- |
| C-N | [NH2] + [CH2]C1CCCCC1C(N)=O | 366.6 |
| C-C | [CH2]N + NC(=O)C1[CH]CCCC1 | 352.0 |
| C-C | NCC1[CH]CCCC1 + N[C]=O | 371.2 |
| C-N | NCC1CCCCC1[C]=O + [NH2] | 420.4 |
| N-H | [NH]CC1CCCCC1C(N)=O + [H] | 422.5 |
| C-H | N[CH]C1CCCCC1C(N)=O + [H] | 389.4 |
| C-H | NC[C]1CCCCC1C(N)=O + [H] | 403.6 |
| C-H | NCC1[CH]CCCC1C(N)=O + [H] | 412.4 |
| C-H | NCC1C[CH]CCC1C(N)=O + [H] | 417.0 |
| C-H | NCC1CC[CH]CC1C(N)=O + [H] | 413.7 |
| C-H | NCC1CCC[CH]C1C(N)=O + [H] | 416.1 |
| C-H | NCC1CCCC[C]1C(N)=O + [H] | 395.6 |
| N-H | [NH]C(=O)C1CCCCC1CN + [H] | 474.3 |

C=CC(CCl)SC=CC=O:

| bond | radicals formed | enthalpy of homolysis (kJ/mol) |
| --- | --- | --- |
| C-C | [CH]=C + O=CC=CS[CH]CCl | 390.1 |
| C-C | C=C[CH]SC=CC=O + [CH2]Cl | 292.2 |
| C-Cl | [CH2]C(C=C)SC=CC=O + [Cl] | 347.0 |
| C-S | C=C[CH]CCl + O=CC=C[S] | 234.9 |
| C-S | C=CC([S])CCl + [CH]=CC=O | 370.7 |
| C-C | [CH]=CSC(C=C)CCl + [CH]=O | 411.3 |
| C-H | [CH]=CC(CCl)SC=CC=O + [H] | 467.3 |
| C-H | C=[C]C(CCl)SC=CC=O + [H] | 461.5 |
| C-H | C=C[C](CCl)SC=CC=O + [H] | 342.2 |
| C-H | C=CC([CH]Cl)SC=CC=O + [H] | 412.6 |
| C-H | C=CC(CCl)S[C]=CC=O + [H] | 439.8 |
| C-H | C=CC(CCl)SC=[C]C=O + [H] | 468.5 |
| C-H | C=CC(CCl)SC=C[C]=O + [H] | 377.3 |

Brc1cccc2ccc(-c3ccccc3)cc12:

| bond | radicals formed | enthalpy of homolysis (kJ/mol) |
| --- | --- | --- |
| C-Br | [Br] + [c]1cccc2ccc(-c3ccccc3)cc12 | 345.3 |
| C-C | Brc1cccc2cc[c]cc12 + [c]1ccccc1 | 496.2 |
| C-H | Brc1[c]ccc2ccc(-c3ccccc3)cc12 + [H] | 476.1 |
| C-H | Brc1c[c]cc2ccc(-c3ccccc3)cc12 + [H] | 472.8 |
| C-H | Brc1cc[c]c2ccc(-c3ccccc3)cc12 + [H] | 475.2 |
| C-H | Brc1cccc2[c]cc(-c3ccccc3)cc12 + [H] | 473.3 |
| C-H | Brc1cccc2c[c]c(-c3ccccc3)cc12 + [H] | 471.5 |
| C-H | Brc1cccc2ccc(-c3[c]cccc3)cc12 + [H] | 471.5 |
| C-H | Brc1cccc2ccc(-c3c[c]ccc3)cc12 + [H] | 471.3 |
| C-H | Brc1cccc2ccc(-c3cc[c]cc3)cc12 + [H] | 472.8 |
| C-H | Brc1cccc2ccc(-c3ccccc3)[c]c12 + [H] | 473.0 |

COC(=O)CC(C)C1NCCCN1:

| bond | radicals formed | enthalpy of homolysis (kJ/mol) |
| --- | --- | --- |
| C-O | [CH3] + CC(CC([O])=O)C1NCCCN1 | 365.7 |
| C-O | C[O] + CC(C[C]=O)C1NCCCN1 | 419.9 |
| C-C | CO[C]=O + [CH2]C(C)C1NCCCN1 | 395.6 |
| C-C | [CH2]C(=O)OC + C[CH]C1NCCCN1 | 359.7 |
| C-C | COC(=O)C[CH]C1NCCCN1 + [CH3] | 376.2 |
| C-C | C[CH]CC(=O)OC + [CH]1NCCCN1 | 344.3 |
| C-H | [CH2]OC(=O)CC(C)C1NCCCN1 + [H] | 414.2 |
| C-H | COC(=O)[CH]C(C)C1NCCCN1 + [H] | 392.4 |
| C-H | COC(=O)C[C](C)C1NCCCN1 + [H] | 407.9 |
| C-H | [CH2]C(CC(=O)OC)C1NCCCN1 + [H] | 423.1 |
| C-H | COC(=O)CC(C)[C]1NCCCN1 + [H] | 382.2 |
| N-H | COC(=O)CC(C)C1[N]CCCN1 + [H] | 399.4 |
| C-H | COC(=O)CC(C)C1N[CH]CCN1 + [H] | 389.4 |
| C-H | COC(=O)CC(C)C1NC[CH]CN1 + [H] | 425.2 |

O=C(Nc1ccccn1)Nc1cnnn1CSc1cncnc1:

| bond | radicals formed | enthalpy of homolysis (kJ/mol) |
| --- | --- | --- |
| C-N | O=[C]Nc1cnnn1CSc1cncnc1 + [NH]c1ccccn1 | 387.9 |
| C-N | [NH]C(=O)Nc1cnnn1CSc1cncnc1 + [c]1ccccn1 | 463.9 |
| C-N | O=[C]Nc1ccccn1 + [NH]c1cnnn1CSc1cncnc1 | 337.9 |
| C-N | [NH]C(=O)Nc1ccccn1 + [c]1cnnn1CSc1cncnc1 | 488.2 |
| C-N | O=C(NC1=CN=N[N]1)Nc1ccccn1 + [CH2]Sc1cncnc1 | 307.9 |
| C-S | [CH2]n1nncc1NC(=O)Nc1ccccn1 + [S]c1cncnc1 | 265.3 |
| C-S | O=C(Nc1ccccn1)Nc1cnnn1C[S] + [c]1cncnc1 | 372.1 |
| N-H | O=C([N]c1ccccn1)Nc1cnnn1CSc1cncnc1 + [H] | 435.6 |
| C-H | O=C(Nc1[c]cccn1)Nc1cnnn1CSc1cncnc1 + [H] | 476.8 |
| C-H | O=C(Nc1c[c]ccn1)Nc1cnnn1CSc1cncnc1 + [H] | 471.9 |
| C-H | O=C(Nc1cc[c]cn1)Nc1cnnn1CSc1cncnc1 + [H] | 471.8 |
| C-H | O=C(Nc1ccc[c]n1)Nc1cnnn1CSc1cncnc1 + [H] | 456.6 |
| N-H | O=C([N]c1cnnn1CSc1cncnc1)Nc1ccccn1 + [H] | 374.6 |
| C-H | O=C(Nc1ccccn1)Nc1[c]nnn1CSc1cncnc1 + [H] | 500.6 |
| C-H | O=C(Nc1ccccn1)Nc1cnnn1[CH]Sc1cncnc1 + [H] | 388.8 |
| C-H | O=C(Nc1ccccn1)Nc1cnnn1CSc1[c]ncnc1 + [H] | 448.6 |
| C-H | O=C(Nc1ccccn1)Nc1cnnn1CSc1cn[c]nc1 + [H] | 457.6 |

Fc1ncsn1:

| bond | radicals formed | enthalpy of homolysis (kJ/mol) |
| --- | --- | --- |
| C-F | [F] + [c]1ncsn1 | 537.1 |
| C-H | Fc1n[c]sn1 + [H] | 475.9 |

CSc1ccc(C(N)=O)s1:

| bond | radicals formed | enthalpy of homolysis (kJ/mol) |
| --- | --- | --- |
| C-S | [CH3] + NC(=O)c1ccc([S])s1 | 259.7 |
| C-S | C[S] + NC(=O)c1cc[c]s1 | 378.9 |
| C-C | CSc1cc[c]s1 + N[C]=O | 436.7 |
| C-N | CSc1ccc([C]=O)s1 + [NH2] | 403.3 |
| C-H | [CH2]Sc1ccc(C(N)=O)s1 + [H] | 394.9 |
| C-H | CSc1[c]cc(C(N)=O)s1 + [H] | 486.3 |
| C-H | CSc1c[c]c(C(N)=O)s1 + [H] | 477.7 |
| N-H | CSc1ccc(C([NH])=O)s1 + [H] | 459.9 |

CSCNS(=O)(=O)c1cccc(C(C)(C)C)c1:

| bond | radicals formed | enthalpy of homolysis (kJ/mol) |
| --- | --- | --- |
| C-S | [CH3] + CC(C)(C)c1cccc(S(=O)(=O)NC[S])c1 | 316.2 |
| C-S | C[S] + [CH2]NS(=O)(=O)c1cccc(C(C)(C)C)c1 | 289.0 |
| C-N | [CH2]SC + CC(C)(C)c1cccc(S([NH])(=O)=O)c1 | 345.1 |
| N-S | CSC[NH] + CC(C)(C)c1cccc([S](=O)=O)c1 | 309.6 |
| C-S | CSCN[S](=O)=O + CC(C)(C)c1c[c]ccc1 | 360.2 |
| C-C | CSCNS(=O)(=O)c1c[c]ccc1 + C[C](C)C | 417.2 |
| C-C | CSCNS(=O)(=O)c1cccc([C](C)C)c1 + [CH3] | 318.1 |
| C-H | [CH2]SCNS(=O)(=O)c1cccc(C(C)(C)C)c1 + [H] | 399.1 |
| C-H | CS[CH]NS(=O)(=O)c1cccc(C(C)(C)C)c1 + [H] | 381.4 |
| N-H | CSC[N]S(=O)(=O)c1cccc(C(C)(C)C)c1 + [H] | 430.4 |
| C-H | CSCNS(=O)(=O)c1[c]ccc(C(C)(C)C)c1 + [H] | 479.9 |
| C-H | CSCNS(=O)(=O)c1c[c]cc(C(C)(C)C)c1 + [H] | 472.0 |
| C-H | CSCNS(=O)(=O)c1cc[c]c(C(C)(C)C)c1 + [H] | 467.5 |
| C-H | [CH2]C(C)(C)c1cccc(S(=O)(=O)NCSC)c1 + [H] | 428.0 |
| C-H | CSCNS(=O)(=O)c1[c]c(C(C)(C)C)ccc1 + [H] | 471.5 |